Calculated reaction enthalpies from bond strengths (gas phase, 298.15 K, bond dissociation enthalpies in kJ/mol, ±2 kJ/mol)

CC(=O)C1(N)N(C)CCN1C#N + C → CN1CCN(C#N)C1(C)N + CC=O
Broken: C-C in CC(=O)C1(N)N(C)CCN1C#N 322.3, C-H in C 438.0
Formed: C-C in CN1CCN(C#N)C1(C)N 363.5, C-H in CC=O 372.9
ΔH = 760.3 - 736.4 = 23.9 kJ/mol